# Computed geometry and vibrations (gas phase, Å, at the energy minimum)

## NS(=O)(=O)C[SiH3], CH7NO2SSi

Harmonic vibrations (cm^-1): 85, 122, 154, 203, 304, 338, 419, 485, 506, 543, 598, 646, 760, 788, 829, 902, 952, 963, 968, 1092, 1114, 1170, 1204, 1400, 1424, 1594, 2261, 2276, 2295, 3067, 3136, 3540, 3652
Zero-point energy: 56.9 kcal/mol
Entropy at 298.15 K (vibrations below 60 cm^-1 counted as 60): 365.6 J/(mol K)
Rotational constants (GHz): 4.438, 1.570, 1.546

13
NS(=O)(=O)C[SiH3] CH7NO2SSi
Si 0.820 -0.492 -1.571
O -1.109 -1.410 0.728
H 0.783 -1.955 -1.694
H -0.404 0.105 -2.131
H -1.707 1.672 1.318
O -0.256 0.093 2.525
H 1.997 0.040 -2.284
H -2.215 0.712 0.037
H 1.330 1.024 0.370
S -0.508 -0.180 1.146
N -1.428 1.058 0.568
H 1.703 -0.663 0.745
C 0.993 -0.003 0.244

## NS(=O)(=O)Cc1ccc(F)cc1, C7H8FNO2S

Harmonic vibrations (cm^-1): 38, 60, 75, 160, 208, 251, 296, 340, 355, 410, 421, 427, 483, 506, 510, 571, 625, 645, 713, 763, 784, 829, 853, 865, 896, 925, 960, 977, 1036, 1089, 1112, 1156, 1179, 1188, 1231, 1269, 1299, 1322, 1340, 1411, 1451, 1458, 1555, 1590, 1645, 1661, 3074, 3140, 3189, 3198, 3220, 3220, 3540, 3654
Zero-point energy: 93.2 kcal/mol
Entropy at 298.15 K (vibrations below 60 cm^-1 counted as 60): 435.4 J/(mol K)
Rotational constants (GHz): 2.279, 0.422, 0.402

20
NS(=O)(=O)Cc1ccc(F)cc1 C7H8FNO2S
C -0.761 0.354 -2.675
F -1.190 0.817 -3.859
H 2.018 0.236 -0.785
C 0.121 -0.605 -0.241
H 1.221 1.086 -2.988
C 0.992 0.077 -1.088
O -1.295 0.110 2.389
C -1.654 -0.315 -1.857
H 1.683 -1.182 1.135
H 0.163 -2.070 1.347
S 0.124 -0.047 2.440
O 0.780 -0.529 3.613
C -1.203 -0.794 -0.635
H 1.424 1.707 2.793
N 0.830 1.383 2.044
C 0.558 0.561 -2.317
H 0.153 2.071 1.750
C 0.599 -1.105 1.088
H -1.888 -1.306 0.026
H -2.676 -0.451 -2.179

## NS(=O)(=O)Cc1ccc([N+](=O)[O-])cc1, C7H8N2O4S

Harmonic vibrations (cm^-1): 32, 49, 54, 70, 134, 206, 210, 276, 288, 298, 371, 401, 417, 427, 476, 492, 528, 554, 618, 641, 658, 704, 738, 784, 826, 850, 873, 879, 896, 928, 985, 996, 1037, 1088, 1118, 1133, 1156, 1189, 1200, 1231, 1296, 1335, 1346, 1386, 1417, 1448, 1460, 1536, 1588, 1591, 1652, 1656, 3076, 3143, 3195, 3204, 3236, 3237, 3541, 3656
Zero-point energy: 99.8 kcal/mol
Entropy at 298.15 K (vibrations below 60 cm^-1 counted as 60): 473.5 J/(mol K)
Rotational constants (GHz): 1.876, 0.279, 0.266

22
NS(=O)(=O)Cc1ccc([N+](=O)[O-])cc1 C7H8N2O4S
O 1.188 -0.891 2.623
O 2.022 -3.122 1.879
H 3.497 -1.650 0.544
C -1.264 1.762 -0.943
H -0.225 1.330 -2.759
O -2.468 3.713 -0.709
H 2.849 -0.135 0.898
H -1.407 -0.177 1.805
H -2.236 2.011 0.945
N 2.663 -1.087 0.620
C -1.158 0.145 0.804
H 0.602 -0.864 -1.911
C -0.472 0.981 -1.769
C -0.021 -0.240 -1.287
C -0.362 -0.668 -0.004
H -0.597 -2.491 1.126
S 1.551 -1.807 1.589
O -1.398 3.394 -2.565
N -1.748 3.055 -1.444
C -1.617 1.368 0.339
H 0.457 -2.646 -0.292
C 0.143 -1.981 0.510

## C#CCNS(=O)(=O)CC#N, C5H6N2O2S

Harmonic vibrations (cm^-1): 43, 60, 106, 123, 190, 228, 302, 315, 319, 355, 415, 430, 487, 556, 581, 614, 662, 685, 752, 840, 909, 936, 964, 1019, 1110, 1181, 1210, 1271, 1281, 1376, 1415, 1438, 1473, 1485, 2178, 2303, 3083, 3084, 3131, 3149, 3458, 3573
Zero-point energy: 70.2 kcal/mol
Entropy at 298.15 K (vibrations below 60 cm^-1 counted as 60): 423.9 J/(mol K)
Rotational constants (GHz): 1.470, 1.164, 0.795

16
C#CCNS(=O)(=O)CC#N C5H6N2O2S
C 1.144 1.578 0.899
C -0.331 -1.565 -0.786
O -2.307 -0.077 0.798
H -1.394 -1.477 -1.002
N -0.150 -1.245 0.628
H -0.498 1.540 -0.407
H 0.785 -1.338 1.000
C 0.451 -0.718 -1.692
C 1.119 -0.009 -2.400
H 1.714 0.607 -3.028
S -0.979 -0.028 1.308
O -0.682 -0.057 2.697
C -0.288 1.502 0.660
H -0.054 -2.608 -0.925
N 2.286 1.593 1.077
H -0.817 2.304 1.173